## Conformers of CS[C@@H](O)[C@H](O)C[C@H]1CO1 (computed, gas phase, atoms numbered as in the SMILES, hydrogens last, ±0.4 kJ/mol)

conformer: shape | ΔE (kJ/mol)
1: C1-S2-C3-O4 83°; S2-C3-O4-H15 35°; S2-C3-C5-O6 -170°; C3-C5-O6-H17 38°; C3-C5-C7-C8 58°; hydrogen bond O6-H···O4 2.11 Å | 0.0
2: C1-S2-C3-O4 64°; S2-C3-O4-H15 71°; S2-C3-C5-O6 -70°; C3-C5-O6-H17 -154°; C3-C5-C7-C8 -176°; hydrogen bond O4-H···O6 2.22 Å; hydrogen bond O6-H···O10 1.98 Å | 0.0
3: C1-S2-C3-O4 -58°; S2-C3-O4-H15 -58°; S2-C3-C5-O6 -176°; C3-C5-O6-H17 45°; C3-C5-C7-C8 63°; hydrogen bond O6-H···O4 2.13 Å | 2.6
4: C1-S2-C3-O4 52°; S2-C3-O4-H15 77°; S2-C3-C5-O6 -70°; C3-C5-O6-H17 63°; C3-C5-C7-C8 -64°; hydrogen bond O4-H···O6 2.24 Å | 3.0
5: C1-S2-C3-O4 62°; S2-C3-O4-H15 163°; S2-C3-C5-O6 -171°; C3-C5-O6-H17 -161°; C3-C5-C7-C8 -175°; hydrogen bond O4-H···O6 2.07 Å; hydrogen bond O6-H···O10 1.98 Å | 3.9